Relaxed molecules, calculated positions (Å). Atoms in the order of the SMILES, hydrogens last

atom x y z
C1 -0.623 -0.969 3.273
C2 -1.784 -0.484 2.837
C3 -2.236 -0.463 1.400
C4 -1.371 -1.269 0.481
C5 -0.423 -0.808 -0.356
C6 -0.078 0.593 -0.484
C7 0.866 1.129 -1.286
C8 1.756 0.399 -2.217
C9 2.701 1.264 -3.014
O10 1.749 -0.812 -2.351
H11 0.099 -1.401 2.596
H12 -0.372 -0.941 4.324
H13 -2.480 -0.055 3.550
H14 -3.253 -0.860 1.356
H15 -2.313 0.574 1.069
H16 -1.520 -2.341 0.523
H17 0.129 -1.507 -0.965
H18 -0.626 1.288 0.141
H19 1.001 2.203 -1.259
H20 3.334 0.640 -3.637
H21 3.315 1.866 -2.343
H22 2.132 1.955 -3.638

Bonds of each atom but hydrogen, with their lengths:
C1: C2 1.332, H11 1.080, H12 1.081
C2: C1 1.332, C3 1.507, H13 1.085
C3: C2 1.507, C4 1.497, H14 1.093, H15 1.091
C4: C3 1.497, C5 1.346, H16 1.083
C5: C4 1.346, C6 1.449, H17 1.079
C6: C5 1.449, C7 1.350, H18 1.083
C7: C6 1.350, C8 1.480, H19 1.083
C8: C7 1.480, C9 1.509, O10 1.218
C9: C8 1.509, H20 1.085, H21 1.091, H22 1.091
O10: C8 1.218

Double bonds: C1=C2, C4=C5, C6=C7, C8=O10

SMILES: C=CC/C=C\C=C/C(C)=O


atom x y z
C1 1.661 2.651 0.546
C2 2.002 1.656 -0.553
C3 0.941 1.586 -1.630
O4 -0.333 1.187 -1.082
C5 -0.500 -0.128 -0.909
O6 0.292 -0.978 -1.210
C7 -1.864 -0.388 -0.306
O8 -1.999 -1.744 0.075
C9 -1.249 -2.090 1.147
C10 -1.353 -3.556 1.419
O11 -0.600 -1.294 1.773
H12 2.451 2.692 1.293
H13 0.738 2.372 1.050
H14 1.531 3.655 0.137
H15 2.939 1.935 -1.039
H16 2.147 0.659 -0.136
H17 1.217 0.885 -2.415
H18 0.751 2.566 -2.061
H19 -2.012 0.279 0.541
H20 -2.628 -0.201 -1.055
H21 -0.902 -4.100 0.590
H22 -2.397 -3.851 1.481
H23 -0.835 -3.790 2.343

Bonds of each atom but hydrogen, with their lengths:
C1: C2 1.521, H12 1.088, H13 1.088, H14 1.092
C2: C1 1.521, C3 1.513, H15 1.092, H16 1.090
C3: C2 1.513, O4 1.443, H17 1.088, H18 1.087
O4: C3 1.443, C5 1.337
C5: O4 1.337, O6 1.200, C7 1.514
O6: C5 1.200
C7: C5 1.514, O8 1.415, H19 1.088, H20 1.086
O8: C7 1.415, C9 1.353
C9: O8 1.353, C10 1.495, O11 1.203
C10: C9 1.495, H21 1.089, H22 1.087, H23 1.085
O11: C9 1.203

Double bonds: C5=O6, C9=O11

SMILES: CCCOC(=O)COC(C)=O